Tautomers (computed, gas phase, 298.15 K, machine-learned potential, ±1.9 kJ/mol)

tautomer A: tautomer B | ΔH (A to B) (kJ/mol) | ΔG (A to B) (kJ/mol)
- OC(O)=C1C=CC(c2ccco2)C=C1: O=C(O)C1C=CC(c2ccco2)C=C1 | -64.5 | -60.8
- OC(O)=C1C=CCC=C1: O=C(O)C1C=CCC=C1 | -63.9 | -62.4
- OC(O)=CC1C=CCC=C1: O=C(O)CC1C=CCC=C1 | -102.3 | -102.8
- OC=C1C=CC(C2CCC2)C=C1: O=CC1C=CC(C2CCC2)C=C1 | 3.6 | 1.7
- OC=C1C=CC(Cl)C=C1: O=CC1C=CC(Cl)C=C1 | 8.7 | 6.7
- [O-][N+](O)=C1C=CC(=CO)C=C1: O=CC1C=CC([N+](=O)[O-])C=C1 | 20.8 | 18.0
- O=CC1C=CC(=[N+]([O-])O)C=C1: O=CC1C=CC([N+](=O)[O-])C=C1 | -3.4 | -4.1
- O=[N+]([O-])C1C=CC(=CO)C=C1: O=CC1C=CC([N+](=O)[O-])C=C1 | 8.5 | 6.2
- [O-][N+](O)=C1C=CC(c2ccc(F)cc2)C=C1: O=[N+]([O-])C1C=CC(c2ccc(F)cc2)C=C1 | -5.8 | -6.4
- C=C(O)CC1C=CNC=C1: CC(=O)CC1C=CNC=C1 | -49.7 | -52.2
- CC(O)=CC1C=CNC=C1: CC(=O)CC1C=CNC=C1 | -41.2 | -46.2
- CC(O)=NC1C=CNC=C1: CC(=O)NC1C=CNC=C1 | -62.2 | -68.5
- C=C(O)NC1C=CNC=C1: CC(=O)NC1C=CNC=C1 | -103.4 | -107.0
- COC(O)=C1C=CNC=C1: COC(=O)C1C=CNC=C1 | -72.4 | -70.4
- [O-][N+](O)=c1cc[nH]cc1: O=[N+]([O-])C1C=CNC=C1 | -1.4 | -2.3